**Proton affinities (calculated, isolated molecules, 298.15 K, machine-learned potential, ±0.02 eV)**

O=Cc1nc(CO)c[nH]1

| ion formed | atom | proton affinity (eV) |
| --- | --- | --- |
| O=Cc1[nH]cc(CO)[nH+]1 | N | 9.545 |
| OCc1c[nH]c(C=[OH+])n1 | O | 8.823 |

Oc1ccc2nc(C3CC3)[nH]c2c1

| ion formed | atom | proton affinity (eV) |
| --- | --- | --- |
| Oc1ccc2[nH+]c(C3CC3)[nH]c2c1 | N | 10.167 |
| [OH2+]c1ccc2nc(C3CC3)[nH]c2c1 | O | 8.032 |

COC(=O)c1ccccc1CO

| ion formed | atom | proton affinity (eV) |
| --- | --- | --- |
| COC(=[OH+])c1ccccc1CO | O | 9.311 |